Conformers (calculated, gas phase, atoms numbered as in the SMILES, hydrogens last, machine-learned potential, ±0.4 kJ/mol)

**CN(C)C/C=C\C(F)F**

conformer: shape | relative energy (kJ/mol)
1: C1-N2-C4-C5 -168°; N2-C4-C5-C6 -126°; C5-C6-C7-F8 127° | 0.00
2: C1-N2-C4-C5 -167°; N2-C4-C5-C6 -122°; C5-C6-C7-F8 -115° | 0.08
3: C1-N2-C4-C5 -170°; N2-C4-C5-C6 31°; C5-C6-C7-F8 135° | 1.14
4: C1-N2-C4-C5 -71°; N2-C4-C5-C6 -50°; C5-C6-C7-F8 -174° | 4.36
5: C1-N2-C4-C5 60°; N2-C4-C5-C6 104°; C5-C6-C7-F8 -119° | 6.36

**C[Si](C)(C)c1nc([C@H](O)c2ccccc2)no1**

1: C1-Si2-C5-N6 -16°; N6-C7-C8-O9 40°; C7-C8-O9-H28 -39°; C7-C8-C10-C11 123°; hydrogen bond O9-H···N6 2.29 Å | 0.00
2: C1-Si2-C5-N6 154°; N6-C7-C8-O9 43°; C7-C8-O9-H28 -43°; C7-C8-C10-C11 -52° | 0.08
3: C1-Si2-C5-N6 166°; N6-C7-C8-O9 42°; C7-C8-O9-H28 -42°; C7-C8-C10-C11 124° | 0.30
4: C1-Si2-C5-N6 -140°; N6-C7-C8-O9 -175°; C7-C8-O9-H28 7°; C7-C8-C10-C11 -85°; hydrogen bond O9-H···N16 2.12 Å | 4.07
5: C1-Si2-C5-N6 -83°; N6-C7-C8-O9 -166°; C7-C8-O9-H28 -14°; C7-C8-C10-C11 -69°; hydrogen bond O9-H···N16 2.13 Å | 4.31

**N#C[C@H]1SCC[C@H]1C(F)F**

1: C6-C7-C8-F9 180° | 0.00
2: C6-C7-C8-F9 56° | 11.05
3: C6-C7-C8-F9 45° | 11.31
4: C6-C7-C8-F9 -167° | 22.04

17
N#C[C@H]1SCC[C@H]1C(F)F conformer 1, 0.00 kJ/mol
N 1.022 1.705 -2.341
C 0.432 1.553 -1.358
C -0.282 1.307 -0.103
S -2.054 0.991 -0.412
C -1.899 -0.820 -0.211
C -0.408 -1.125 -0.154
C 0.230 0.037 0.594
C 1.735 -0.039 0.648
F 2.220 1.032 1.329
F 2.101 -1.151 1.335
H -0.183 2.181 0.536
H -2.391 -1.310 -1.047
H -2.396 -1.107 0.713
H 0.003 -1.175 -1.164
H -0.215 -2.075 0.341
H -0.129 0.060 1.625
H 2.216 -0.065 -0.329

17
N#C[C@H]1SCC[C@H]1C(F)F conformer 2, 11.05 kJ/mol
N -0.094 3.146 -1.411
C -0.352 2.030 -1.251
C -0.703 0.633 -1.009
S 0.308 -0.497 -2.040
C 0.651 -1.649 -0.673
C -0.340 -1.312 0.436
C -0.542 0.202 0.463
C 0.565 0.937 1.195
F 1.785 0.656 0.670
F 0.582 0.516 2.488
H -1.746 0.506 -1.296
H 0.513 -2.662 -1.041
H 1.679 -1.518 -0.349
H -1.298 -1.784 0.222
H 0.007 -1.677 1.402
H -1.456 0.456 1.002
H 0.441 2.018 1.191

17
N#C[C@H]1SCC[C@H]1C(F)F conformer 3, 11.31 kJ/mol
N -2.198 -1.362 1.817
C -1.150 -1.239 1.342
C 0.186 -1.104 0.758
S 0.357 -2.170 -0.720
C 0.238 -0.779 -1.902
C -0.202 0.435 -1.096
C 0.498 0.311 0.250
C 0.163 1.420 1.224
F -1.166 1.669 1.250
F 0.773 2.562 0.805
H 0.915 -1.430 1.497
H 1.216 -0.624 -2.351
H -0.474 -1.043 -2.679
H 0.058 1.364 -1.601
H -1.281 0.417 -0.942
H 1.579 0.353 0.101
H 0.489 1.221 2.245

17
N#C[C@H]1SCC[C@H]1C(F)F conformer 4, 22.04 kJ/mol
N -0.542 -0.473 3.401
C -0.148 -0.048 2.401
C 0.401 0.538 1.181
S 1.965 -0.302 0.705
C 1.502 -0.450 -1.044
C 0.403 0.580 -1.264
C -0.527 0.536 -0.052
C -1.488 -0.634 -0.124
F -2.475 -0.489 0.792
F -0.865 -1.811 0.135
H 0.647 1.574 1.414
H 2.381 -0.243 -1.649
H 1.156 -1.460 -1.244
H 0.845 1.574 -1.331
H -0.143 0.394 -2.190
H -1.158 1.425 -0.023
H -1.954 -0.712 -1.108

**Cc1cnc2c([Si](C)(C)CCO)snc2c1**

1: C5-C6-Si7-C8 174°; C6-Si7-C10-C11 47°; Si7-C10-C11-O12 55°; C10-C11-O12-H31 -90°; hydrogen bond O12-H···N4 1.93 Å | 0.00
2: C5-C6-Si7-C8 172°; C6-Si7-C10-C11 81°; Si7-C10-C11-O12 -74°; C10-C11-O12-H31 67°; hydrogen bond O12-H···N4 1.92 Å | 6.16
3: C5-C6-Si7-C8 -178°; C6-Si7-C10-C11 159°; Si7-C10-C11-O12 53°; C10-C11-O12-H31 179° | 14.51
4: C5-C6-Si7-C8 -170°; C6-Si7-C10-C11 -58°; Si7-C10-C11-O12 -176°; C10-C11-O12-H31 -178° | 17.47
5: C5-C6-Si7-C8 180°; C6-Si7-C10-C11 180°; Si7-C10-C11-O12 -176°; C10-C11-O12-H31 -54° | 19.36

**O=C1[C@H](Cl)CC[C@H]1c1ccc(F)cc1**

1: C6-C7-C8-C9 9° | 0.00
2: C6-C7-C8-C9 -2° | 0.33
3: C6-C7-C8-C9 -70° | 3.15

**C=C[C@H](O/C=C/N)C(C)=O**

1: C1-C2-C3-O4 3°; C2-C3-O4-C5 168°; C3-O4-C5-C6 5°; C5-C6-N7-H17 137°; C2-C3-C8-C9 90° | 0.00
2: C1-C2-C3-O4 -142°; C2-C3-O4-C5 171°; C3-O4-C5-C6 -1°; C5-C6-N7-H17 -136°; C2-C3-C8-C9 79° | 4.00
3: C1-C2-C3-O4 9°; C2-C3-O4-C5 80°; C3-O4-C5-C6 135°; C5-C6-N7-H17 -140°; C2-C3-C8-C9 101° | 6.36
4: C1-C2-C3-O4 -141°; C2-C3-O4-C5 172°; C3-O4-C5-C6 141°; C5-C6-N7-H17 -139°; C2-C3-C8-C9 79° | 8.72
5: C1-C2-C3-O4 -131°; C2-C3-O4-C5 70°; C3-O4-C5-C6 136°; C5-C6-N7-H17 141°; C2-C3-C8-C9 91° | 9.08